A relaxed molecule, calculated positions (Å). Atoms in no particular order

| atom | x (Å) | y (Å) | z (Å) |
| --- | --- | --- | --- |
| H1 | 0.740 | 2.665 | -0.394 |
| H2 | 0.021 | 1.893 | 1.022 |
| C3 | 0.278 | 1.749 | -0.028 |
| C4 | -1.791 | -0.202 | -0.458 |
| H5 | -0.183 | -0.728 | 1.652 |
| H6 | 0.685 | -2.662 | -0.595 |
| H7 | -1.587 | 1.032 | -3.272 |
| H8 | 0.373 | -2.385 | 1.910 |
| H9 | 3.271 | -0.382 | 2.450 |
| H10 | -0.367 | 2.282 | -3.000 |
| C11 | 0.089 | -1.877 | -0.147 |
| C12 | 0.464 | -1.513 | 1.250 |
| C13 | 2.233 | -0.693 | 2.528 |
| H14 | 2.158 | -1.529 | 3.229 |
| H15 | -2.777 | -0.318 | -0.912 |
| O16 | 1.809 | -1.070 | 1.238 |
| H17 | -1.945 | -0.160 | 0.621 |
| P18 | -1.241 | 1.466 | -0.947 |
| H19 | 0.064 | 0.570 | -2.786 |
| H20 | 1.635 | 0.140 | 2.911 |
| O21 | -2.281 | 2.489 | -0.722 |
| H22 | -1.021 | -1.681 | -1.885 |
| H23 | 0.980 | 0.921 | -0.120 |
| C24 | -0.880 | -1.315 | -0.875 |
| C25 | -0.726 | 1.311 | -2.666 |

Bonds of each atom but hydrogen, with their lengths:
C3: H1 1.089, H2 1.091, P18 1.798, H23 1.089
C4: H15 1.092, H17 1.091, P18 1.823, C24 1.498
C11: H6 1.083, C12 1.492, C24 1.336
C12: H5 1.094, H8 1.097, C11 1.492, O16 1.416
C13: H9 1.086, H14 1.094, O16 1.409, H20 1.095
O16: C12 1.416, C13 1.409
P18: C3 1.798, C4 1.823, O21 1.476, C25 1.801
O21: P18 1.476
C24: C4 1.498, C11 1.336, H22 1.083
C25: H7 1.089, H10 1.088, P18 1.801, H19 1.090

Double bonds: C11=C24, P18=O21

SMILES: COC/C=C\CP(C)(C)=O

Atoms in the order of the SMILES: C13, O16, C12, C11, C24, C4, P18, C25, C3, O21